Calculated enthalpies of homolysis (isolated molecules, 298.15 K, ±2 kJ/mol)

**CC(=O)C=CCCc1ccccc1**

bond  radicals formed                 enthalpy of homolysis (kJ/mol)
C-C   [CH3] + O=[C]C=CCCc1ccccc1      353
C-C   C[C]=O + [CH]=CCCc1ccccc1       406
C-C   [CH]=CC(C)=O + [CH2]Cc1ccccc1   427
C-C   [CH2]C=CC(C)=O + [CH2]c1ccccc1  255
C-C   [CH2]CC=CC(C)=O + [c]1ccccc1    434
C-H   [CH2]C(=O)C=CCCc1ccccc1 + [H]   407
C-H   CC(=O)[C]=CCCc1ccccc1 + [H]     454
C-H   CC(=O)C=[C]CCc1ccccc1 + [H]     451
C-H   CC(=O)C=C[CH]Cc1ccccc1 + [H]    350
C-H   CC(=O)C=CC[CH]c1ccccc1 + [H]    371
C-H   CC(=O)C=CCCc1[c]cccc1 + [H]     471
C-H   CC(=O)C=CCCc1c[c]ccc1 + [H]     471
C-H   CC(=O)C=CCCc1cc[c]cc1 + [H]     473

**CC(=O)C=CCNC(C)=O**

bond  radicals formed              enthalpy of homolysis (kJ/mol)
C-C   [CH3] + CC(=O)NCC=C[C]=O     353
C-C   C[C]=O + [CH]=CCNC(C)=O      403
C-C   [CH]=CC(C)=O + [CH2]NC(C)=O  395
C-N   [CH2]C=CC(C)=O + CC([NH])=O  326
C-N   CC(=O)C=CC[NH] + C[C]=O      404
C-C   CC(=O)C=CCN[C]=O + [CH3]     370
C-H   [CH2]C(=O)C=CCNC(C)=O + [H]  403
C-H   CC(=O)[C]=CCNC(C)=O + [H]    456
C-H   CC(=O)C=[C]CNC(C)=O + [H]    448
C-H   CC(=O)C=C[CH]NC(C)=O + [H]   319
N-H   CC(=O)C=CC[N]C(C)=O + [H]    453
C-H   [CH2]C(=O)NCC=CC(C)=O + [H]  412

**CC(=O)C=CCO**

bond  radicals formed        enthalpy of homolysis (kJ/mol)
C-C   [CH3] + O=[C]C=CCO     352
C-C   C[C]=O + [CH]=CCO      402
C-C   [CH]=CC(C)=O + [CH2]O  408
C-O   [CH2]C=CC(C)=O + [OH]  319
C-H   [CH2]C(=O)C=CCO + [H]  402
C-H   CC(=O)[C]=CCO + [H]    456
C-H   CC(=O)C=[C]CO + [H]    444
C-H   CC(=O)C=C[CH]O + [H]   318
O-H   CC(=O)C=CC[O] + [H]    441

**CC(=O)C=CCOC(C)=O**

bond  radicals formed              enthalpy of homolysis (kJ/mol)
C-C   [CH3] + CC(=O)OCC=C[C]=O     352
C-C   C[C]=O + [CH]=CCOC(C)=O      402
C-C   [CH]=CC(C)=O + [CH2]OC(C)=O  417
C-O   [CH2]C=CC(C)=O + CC([O])=O   295
C-O   CC(=O)C=CC[O] + C[C]=O       417
C-C   CC(=O)C=CCO[C]=O + [CH3]     396
C-H   [CH2]C(=O)C=CCOC(C)=O + [H]  404
C-H   CC(=O)[C]=CCOC(C)=O + [H]    459
C-H   CC(=O)C=[C]COC(C)=O + [H]    458
C-H   CC(=O)C=C[CH]OC(C)=O + [H]   333
C-H   [CH2]C(=O)OCC=CC(C)=O + [H]  412